## Reaction enthalpies from bond strengths, calculated (isolated molecules, 298.15 K, bond dissociation enthalpies in kJ/mol, from a machine-learned potential, ±2 kJ/mol)

CC(O)S + chloromethane, CCl → CC(C)(O)S + hydrogen chloride, Cl: ΔH -48.5 kJ/mol
  broken: C-H in CC(O)S 385.2, C-Cl in chloromethane, CCl 349.7
  formed: C-C in CC(C)(O)S 352.3, H-Cl in hydrogen chloride, Cl 431.1

CC(O)c1ccccc1 + bromine, BrBr → hydrogen bromide, Br + CC(O)c1ccc(Br)cc1: ΔH -44.4 kJ/mol
  broken: H-C in CC(O)c1ccccc1 472.2, Br-Br in bromine, BrBr 192.5
  formed: H-Br in hydrogen bromide, Br 364.7, C-Br in CC(O)c1ccc(Br)cc1 344.4

CCC(O)CC(C)(C)C + bromine, BrBr → CC(C)(C)CC(O)CCBr + hydrogen bromide, Br: ΔH -47.8 kJ/mol
  broken: C-H in CCC(O)CC(C)(C)C 420.1, Br-Br in bromine, BrBr 192.5
  formed: C-Br in CC(C)(C)CC(O)CCBr 295.7, H-Br in hydrogen bromide, Br 364.7